Conformers (computed, isolated molecules, atoms numbered as in the SMILES, hydrogens last, from a machine-learned potential, ±0.4 kJ/mol)

c1ccc(CCc2cccc3ccncc23)nc1

conformer,shape,relative energy (kJ/mol)
1,C3-C4-C5-C6 107°; C4-C5-C6-C7 -59°; C5-C6-C7-C8 100°,0.00
2,C3-C4-C5-C6 98°; C4-C5-C6-C7 -64°; C5-C6-C7-C8 -85°,0.15
3,C3-C4-C5-C6 -100°; C4-C5-C6-C7 67°; C5-C6-C7-C8 87°,0.21
4,C3-C4-C5-C6 97°; C4-C5-C6-C7 -63°; C5-C6-C7-C8 -84°,0.26
5,C3-C4-C5-C6 -106°; C4-C5-C6-C7 180°; C5-C6-C7-C8 100°,4.02

NCC(=O)/C=C(/O)C(F)(F)F

conformer,shape,relative energy (kJ/mol)
1,H12-N1-C2-C3 -58°; N1-C2-C3-O4 0°; C2-C3-C5-C6 -179°; C5-C6-O7-H17 -180°; C5-C6-C8-F9 62°,0.00
2,H12-N1-C2-C3 -76°; N1-C2-C3-O4 143°; C2-C3-C5-C6 -177°; C5-C6-O7-H17 180°; C5-C6-C8-F9 63°,7.13
3,H12-N1-C2-C3 70°; N1-C2-C3-O4 15°; C2-C3-C5-C6 64°; C5-C6-O7-H17 -158°; C5-C6-C8-F9 25°,8.85
4,H12-N1-C2-C3 -57°; N1-C2-C3-O4 1°; C2-C3-C5-C6 174°; C5-C6-O7-H17 -1°; C5-C6-C8-F9 -57°,9.33

NCC(=O)/C=C(\O)C(F)(F)F

conformer,shape,relative energy (kJ/mol)
1,H12-N1-C2-C3 -58°; N1-C2-C3-O4 0°; C2-C3-C5-C6 180°; C5-C6-O7-H17 0°; C5-C6-C8-F9 0°; hydrogen bond O7-H···O4 1.68 Å,0.00
2,H12-N1-C2-C3 -162°; N1-C2-C3-O4 -159°; C2-C3-C5-C6 179°; C5-C6-O7-H17 0°; C5-C6-C8-F9 120°; hydrogen bond O7-H···O4 1.66 Å,4.81
3,H12-N1-C2-C3 -62°; N1-C2-C3-O4 125°; C2-C3-C5-C6 9°; C5-C6-O7-H17 17°; C5-C6-C8-F9 -117°; hydrogen bond O7-H···N1 1.65 Å,12.54

CC/C=C(\O)CC=O

conformer,shape,relative energy (kJ/mol)
1,C1-C2-C3-C4 121°; C3-C4-O5-H15 -145°; C3-C4-C6-C7 133°; C4-C6-C7-O8 20°; hydrogen bond O5-H···O8 1.94 Å,0.00
2,C1-C2-C3-C4 111°; C3-C4-O5-H15 145°; C3-C4-C6-C7 -133°; C4-C6-C7-O8 -20°; hydrogen bond O5-H···O8 1.95 Å,0.13
3,C1-C2-C3-C4 108°; C3-C4-O5-H15 -2°; C3-C4-C6-C7 110°; C4-C6-C7-O8 -135°,5.06
4,C1-C2-C3-C4 120°; C3-C4-O5-H15 3°; C3-C4-C6-C7 -109°; C4-C6-C7-O8 136°,5.15
5,C1-C2-C3-C4 110°; C3-C4-O5-H15 -1°; C3-C4-C6-C7 114°; C4-C6-C7-O8 144°,5.54

CC#CCCCCCl

conformer,shape,relative energy (kJ/mol)
1,C3-C4-C5-C6 55°; C4-C5-C6-C7 54°; C5-C6-C7-Cl8 59°,0.00
2,C3-C4-C5-C6 63°; C4-C5-C6-C7 -177°; C5-C6-C7-Cl8 -64°,1.22
3,C3-C4-C5-C6 -63°; C4-C5-C6-C7 177°; C5-C6-C7-Cl8 64°,1.25
4,C3-C4-C5-C6 62°; C4-C5-C6-C7 178°; C5-C6-C7-Cl8 65°,2.71
5,C3-C4-C5-C6 179°; C4-C5-C6-C7 -178°; C5-C6-C7-Cl8 -66°,3.75

CC(C)(C)N(c1cc(C(F)(F)F)[nH]n1)C(F)(F)F

conformer,shape,relative energy (kJ/mol)
1,C1-C2-N5-C6 -51°; C2-N5-C6-C7 107°; C7-C8-C9-F10 170°; C2-N5-C15-F16 48°,0.00
2,C1-C2-N5-C6 88°; C2-N5-C6-C7 115°; C7-C8-C9-F10 156°; C2-N5-C15-F16 -47°,1.36
3,C1-C2-N5-C6 38°; C2-N5-C6-C7 -112°; C7-C8-C9-F10 62°; C2-N5-C15-F16 52°,1.43